## Calculated conformers (gas phase, atoms numbered as in the SMILES, hydrogens last, machine-learned potential, ±0.4 kJ/mol)

### N=C(Cl)CC(F)(F)F

conformer: shape | energy above the lowest (kJ/mol)
1: N1-C2-C4-C5 105°; C2-C4-C5-F6 -54° | 0.0
2: N1-C2-C4-C5 89°; C2-C4-C5-F6 -60° | 13.6

### C#C[C@@](COC)(O[Si](C)(C)C)c1[nH]nc(C(C)=O)c1C

1: C2-C3-C4-O5 175°; C3-C4-O5-C6 -99°; C2-C3-O7-Si8 82°; C3-O7-Si8-C9 -169°; C2-C3-C12-N13 163°; hydrogen bond N13-H···O5 2.01 Å | 0.0
2: C2-C3-C4-O5 -61°; C3-C4-O5-C6 -179°; C2-C3-O7-Si8 51°; C3-O7-Si8-C9 -91°; C2-C3-C12-N13 15° | 0.7
3: C2-C3-C4-O5 57°; C3-C4-O5-C6 178°; C2-C3-O7-Si8 47°; C3-O7-Si8-C9 37°; C2-C3-C12-N13 14° | 6.4
4: C2-C3-C4-O5 -177°; C3-C4-O5-C6 -95°; C2-C3-O7-Si8 51°; C3-O7-Si8-C9 154°; C2-C3-C12-N13 17° | 6.4
5: C2-C3-C4-O5 -62°; C3-C4-O5-C6 168°; C2-C3-O7-Si8 -177°; C3-O7-Si8-C9 -155°; C2-C3-C12-N13 106°; hydrogen bond N13-H···O5 2.08 Å | 11.1